## Computed conformers (gas phase, atoms numbered as in the SMILES, hydrogens last, machine-learned potential, ±0.1 kcal/mol)

### C/C=C/C=N/Oc1ccccc1

| conformer | shape | energy above the lowest (kcal/mol) |
| --- | --- | --- |
| 1 | C2-C3-C4-N5 -180°; C4-N5-O6-C7 -180°; N5-O6-C7-C8 -180° | 0.00 |
| 2 | C2-C3-C4-N5 -24°; C4-N5-O6-C7 174°; N5-O6-C7-C8 174° | 3.21 |
| 3 | C2-C3-C4-N5 0°; C4-N5-O6-C7 180°; N5-O6-C7-C8 180° | 3.30 |

### C/C=C/C=N\Oc1ccccc1

| conformer | shape | energy above the lowest (kcal/mol) |
| --- | --- | --- |
| 1 | C2-C3-C4-N5 180°; C4-N5-O6-C7 180°; N5-O6-C7-C8 0° | 0.00 |
| 2 | C2-C3-C4-N5 -180°; C4-N5-O6-C7 -176°; N5-O6-C7-C8 10° | 0.04 |
| 3 | C2-C3-C4-N5 -2°; C4-N5-O6-C7 177°; N5-O6-C7-C8 -14° | 2.97 |

### C/C=C\C=N\Oc1ccccc1

| conformer | shape | energy above the lowest (kcal/mol) |
| --- | --- | --- |
| 1 | C2-C3-C4-N5 179°; C4-N5-O6-C7 180°; N5-O6-C7-C8 2° | 0.00 |
| 2 | C2-C3-C4-N5 18°; C4-N5-O6-C7 -179°; N5-O6-C7-C8 175° | 2.38 |

### CC(=O)OCOC(=O)CN(C)C

| conformer | shape | energy above the lowest (kcal/mol) |
| --- | --- | --- |
| 1 | C1-C2-O4-C5 178°; C2-O4-C5-O6 -83°; O4-C5-O6-C7 -83°; C5-O6-C7-O8 -2°; O6-C7-C9-N10 179° | 0.00 |
| 2 | C1-C2-O4-C5 178°; C2-O4-C5-O6 -82°; O4-C5-O6-C7 -82°; C5-O6-C7-O8 -2°; O6-C7-C9-N10 180° | 0.50 |
| 3 | C1-C2-O4-C5 178°; C2-O4-C5-O6 -79°; O4-C5-O6-C7 -80°; C5-O6-C7-O8 -5°; O6-C7-C9-N10 -75° | 0.70 |
| 4 | C1-C2-O4-C5 176°; C2-O4-C5-O6 -176°; O4-C5-O6-C7 80°; C5-O6-C7-O8 2°; O6-C7-C9-N10 -179° | 1.38 |
| 5 | C1-C2-O4-C5 178°; C2-O4-C5-O6 -177°; O4-C5-O6-C7 82°; C5-O6-C7-O8 3°; O6-C7-C9-N10 -177° | 1.41 |

### c1ccc(Oc2nnno2)cc1

| conformer | shape | energy above the lowest (kcal/mol) |
| --- | --- | --- |
| 1 | C3-C4-O5-C6 132°; C4-O5-C6-N7 -1° | 0.00 |
| 2 | C3-C4-O5-C6 -119°; C4-O5-C6-N7 -171° | 1.60 |

17
c1ccc(Oc2nnno2)cc1 conformer 1, 0.00 kcal/mol
C 2.5137 -0.1913 0.9446
C 2.1489 1.1243 0.6838
C 0.8291 1.4355 0.3756
C -0.0996 0.4121 0.3367
O -1.4290 0.8033 0.0926
C -2.1202 0.1519 -0.8106
N -1.7722 -0.8388 -1.5793
N -2.9096 -1.0746 -2.3096
N -3.8483 -0.3096 -2.0128
O -3.3607 0.5634 -0.9786
C 0.2310 -0.9046 0.6057
C 1.5556 -1.1989 0.9073
H 3.5408 -0.4313 1.1768
H 2.8873 1.9118 0.7179
H 0.5154 2.4484 0.1718
H -0.5174 -1.6801 0.5645
H 1.8353 -2.2215 1.1137

17
c1ccc(Oc2nnno2)cc1 conformer 2, 1.60 kcal/mol
C 2.2137 -1.1793 0.8534
C 1.0571 -1.6688 1.4488
C -0.1487 -0.9911 1.3000
C -0.1624 0.1701 0.5511
O -1.3772 0.8730 0.4762
C -1.9232 1.0428 -0.7061
N -2.9500 1.8124 -0.9276
N -3.1761 1.6444 -2.2650
N -2.3754 0.8625 -2.8117
O -1.4727 0.4074 -1.7680
C 0.9757 0.6861 -0.0443
C 2.1714 -0.0047 0.1087
H 3.1472 -1.7098 0.9689
H 1.0874 -2.5803 2.0274
H -1.0623 -1.3481 1.7519
H 0.9256 1.6040 -0.6122
H 3.0699 0.3793 -0.3516

### C=C[C@H]1CCC[C@H](C(=O)Nc2cccc3c[nH]nc23)C1

| conformer | shape | energy above the lowest (kcal/mol) |
| --- | --- | --- |
| 1 | C1-C2-C3-C4 121°; C6-C7-C8-O9 8°; C7-C8-N10-C11 -179°; C8-N10-C11-C12 2°; C2 on C3 equatorial; C8 on C7 axial | 0.00 |
| 2 | C1-C2-C3-C4 121°; C6-C7-C8-O9 -116°; C7-C8-N10-C11 -179°; C8-N10-C11-C12 1°; C2 on C3 equatorial; C8 on C7 axial | 0.09 |
| 3 | C1-C2-C3-C4 -137°; C6-C7-C8-O9 -53°; C7-C8-N10-C11 178°; C8-N10-C11-C12 1°; C2 on C3 axial; C8 on C7 equatorial | 0.33 |
| 4 | C1-C2-C3-C4 11°; C6-C7-C8-O9 -73°; C7-C8-N10-C11 -177°; C8-N10-C11-C12 -3°; C2 on C3 axial; C8 on C7 equatorial | 0.49 |
| 5 | C1-C2-C3-C4 118°; C6-C7-C8-O9 -73°; C7-C8-N10-C11 -174°; C8-N10-C11-C12 -4°; C2 on C3 axial; C8 on C7 equatorial | 0.69 |